**Reaction enthalpies from bond strengths (computed, gas phase, 298.15 K, bond dissociation enthalpies in kJ/mol, machine-learned potential, ±2 kJ/mol)**

CSc1ccnc(OC(C)=O)n1 + hydrogen chloride (Cl) -> CSc1ccnc(Cl)n1 + acetic acid (CC(=O)O); broken C-O in CSc1ccnc(OC(C)=O)n1 422.2, Cl-H in hydrogen chloride (Cl) 431.1; formed C-Cl in CSc1ccnc(Cl)n1 391.0, O-H in acetic acid (CC(=O)O) 457.3; ΔH 853.3 - 848.3 = 5.0 kJ/mol

CSc1ccnc(S(C)(=O)=O)n1 + hydrogen ([H][H]) -> CS(=O)(=O)c1ncccn1 + methanethiol (CS); broken C-S in CSc1ccnc(S(C)(=O)=O)n1 367.8, H-H in hydrogen ([H][H]) 435.4; formed C-H in CS(=O)(=O)c1ncccn1 451.4, S-H in methanethiol (CS) 360.3; ΔH 803.2 - 811.7 = -8.5 kJ/mol

CSc1ccnc(SC)n1 + hydrogen ([H][H]) -> CSc1ccncn1 + methanethiol (CS); broken C-S in CSc1ccnc(SC)n1 362.9, H-H in hydrogen ([H][H]) 435.4; formed C-H in CSc1ccncn1 453.8, S-H in methanethiol (CS) 360.3; ΔH 798.3 - 814.1 = -15.8 kJ/mol